Conformers, computed (gas phase, atoms numbered as in the SMILES, hydrogens last, ±0.004 eV)

S[C@H]1O[C@@H]1c1ccncc1

conformer: shape | ΔE (eV)
1: H11-S1-C2-O3 89°; O3-C4-C5-C6 165° | 0.000
2: H11-S1-C2-O3 -172°; O3-C4-C5-C6 -18° | 0.060

[N-]=[N+]=C/C=C/CN

1: N2-C3-C4-C5 -179°; C4-C5-C6-N7 -123°; C5-C6-N7-H13 -175° | 0.000
2: N2-C3-C4-C5 180°; C4-C5-C6-N7 116°; C5-C6-N7-H13 -52° | 0.006
3: N2-C3-C4-C5 0°; C4-C5-C6-N7 116°; C5-C6-N7-H13 -52° | 0.007
4: N2-C3-C4-C5 0°; C4-C5-C6-N7 -123°; C5-C6-N7-H13 -177° | 0.010
5: N2-C3-C4-C5 1°; C4-C5-C6-N7 -9°; C5-C6-N7-H13 -70° | 0.017

[N-]=[N+]=C/C=C\CN

1: N2-C3-C4-C5 180°; C4-C5-C6-N7 -111°; C5-C6-N7-H13 53° | 0.000
2: N2-C3-C4-C5 178°; C4-C5-C6-N7 -128°; C5-C6-N7-H13 -179° | 0.000
3: N2-C3-C4-C5 -180°; C4-C5-C6-N7 -120°; C5-C6-N7-H13 -54° | 0.057
4: N2-C3-C4-C5 31°; C4-C5-C6-N7 150°; C5-C6-N7-H13 -65° | 0.064
5: N2-C3-C4-C5 25°; C4-C5-C6-N7 -105°; C5-C6-N7-H13 -179° | 0.078

CC(=O)Nc1cocc1C(=O)O

1: C1-C2-N4-C5 177°; C2-N4-C5-C6 1°; C8-C9-C10-O11 -180°; C9-C10-O12-H19 -180°; hydrogen bond N4-H···O11 2.12 Å | 0.000
2: C1-C2-N4-C5 -178°; C2-N4-C5-C6 -1°; C8-C9-C10-O11 0°; C9-C10-O12-H19 -180° | 0.110
3: C1-C2-N4-C5 -178°; C2-N4-C5-C6 0°; C8-C9-C10-O11 180°; C9-C10-O12-H19 0°; hydrogen bond N4-H···O11 2.06 Å | 0.247
4: C1-C2-N4-C5 0°; C2-N4-C5-C6 0°; C8-C9-C10-O11 -1°; C9-C10-O12-H19 -180° | 0.330